Bond dissociation enthalpy by substituent, calculated (isolated molecules, 298.15 K, from a machine-learned potential, ±0.5 kcal/mol):

{"substituent": "methoxymethyl", "molecule": "COCCC(CN)CO", "product": "[CH2]C(CO)CCOC + [NH2]", "bond_dissociation_enthalpy_kcal_per_mol": 85.8}
{"substituent": "benzyl", "molecule": "NCC(CO)CCc1ccccc1", "product": "[NH2] + [CH2]C(CO)CCc1ccccc1", "bond_dissociation_enthalpy_kcal_per_mol": 87.0}
{"substituent": "4-methylphenyl", "molecule": "Cc1ccc(CC(CN)CO)cc1", "product": "[CH2]C(CO)Cc1ccc(C)cc1 + [NH2]", "bond_dissociation_enthalpy_kcal_per_mol": 87.7}
{"substituent": "cyclopropyl", "molecule": "NCC(CO)CC1CC1", "product": "[NH2] + [CH2]C(CO)CC1CC1", "bond_dissociation_enthalpy_kcal_per_mol": 87.8}
{"substituent": "ethyl", "molecule": "CCCC(CN)CO", "product": "[CH2]C(CO)CCC + [NH2]", "bond_dissociation_enthalpy_kcal_per_mol": 87.8}
{"substituent": "carbamoyl", "molecule": "NCC(CO)CC(N)=O", "product": "[NH2] + [CH2]C(CO)CC(N)=O", "bond_dissociation_enthalpy_kcal_per_mol": 88.4}
{"substituent": "H", "molecule": "CC(CN)CO", "product": "[CH2]C(C)CO + [NH2]", "bond_dissociation_enthalpy_kcal_per_mol": 88.4}

{"substituent": "mercapto", "molecule": "CC(C)(C)C(Br)CS", "product": "CC(C)(C)[CH]CS + [Br]", "bond_dissociation_enthalpy_kcal_per_mol": 69.8}
{"substituent": "2-furyl", "molecule": "CC(C)(C)C(Br)Cc1ccco1", "product": "CC(C)(C)[CH]Cc1ccco1 + [Br]", "bond_dissociation_enthalpy_kcal_per_mol": 70.8}
{"substituent": "H", "molecule": "CC(Br)C(C)(C)C", "product": "C[CH]C(C)(C)C + [Br]", "bond_dissociation_enthalpy_kcal_per_mol": 71.1}
{"substituent": "methyl", "molecule": "CCC(Br)C(C)(C)C", "product": "CC[CH]C(C)(C)C + [Br]", "bond_dissociation_enthalpy_kcal_per_mol": 71.2}
{"substituent": "hydroxymethyl", "molecule": "CC(C)(C)C(Br)CCO", "product": "CC(C)(C)[CH]CCO + [Br]", "bond_dissociation_enthalpy_kcal_per_mol": 71.2}
{"substituent": "cyclobutyl", "molecule": "CC(C)(C)C(Br)CC1CCC1", "product": "CC(C)(C)[CH]CC1CCC1 + [Br]", "bond_dissociation_enthalpy_kcal_per_mol": 71.5}

{"substituent": "aminomethyl", "molecule": "CC(CCCN)[N+](=O)[O-]", "product": "CC([CH]CCN)[N+](=O)[O-] + [H]", "bond_dissociation_enthalpy_kcal_per_mol": 99.3}
{"substituent": "hydroxymethyl", "molecule": "CC(CCCO)[N+](=O)[O-]", "product": "CC([CH]CCO)[N+](=O)[O-] + [H]", "bond_dissociation_enthalpy_kcal_per_mol": 99.3}
{"substituent": "dimethylamino", "molecule": "CC(CCN(C)C)[N+](=O)[O-]", "product": "CC([CH]CN(C)C)[N+](=O)[O-] + [H]", "bond_dissociation_enthalpy_kcal_per_mol": 99.5}
{"substituent": "cyclopropyl", "molecule": "CC(CCC1CC1)[N+](=O)[O-]", "product": "CC([CH]CC1CC1)[N+](=O)[O-] + [H]", "bond_dissociation_enthalpy_kcal_per_mol": 99.7}
{"substituent": "phenyl", "molecule": "CC(CCc1ccccc1)[N+](=O)[O-]", "product": "CC([CH]Cc1ccccc1)[N+](=O)[O-] + [H]", "bond_dissociation_enthalpy_kcal_per_mol": 99.9}
{"substituent": "carbamoyl", "molecule": "CC(CCC(N)=O)[N+](=O)[O-]", "product": "CC([CH]CC(N)=O)[N+](=O)[O-] + [H]", "bond_dissociation_enthalpy_kcal_per_mol": 100.1}
{"substituent": "formyl", "molecule": "CC(CCC=O)[N+](=O)[O-]", "product": "CC([CH]CC=O)[N+](=O)[O-] + [H]", "bond_dissociation_enthalpy_kcal_per_mol": 100.5}
{"substituent": "acetyl", "molecule": "CC(=O)CCC(C)[N+](=O)[O-]", "product": "CC(=O)C[CH]C(C)[N+](=O)[O-] + [H]", "bond_dissociation_enthalpy_kcal_per_mol": 100.6}
{"substituent": "nitro", "molecule": "CC(CC[N+](=O)[O-])[N+](=O)[O-]", "product": "CC([CH]C[N+](=O)[O-])[N+](=O)[O-] + [H]", "bond_dissociation_enthalpy_kcal_per_mol": 100.7}
{"substituent": "acetamido", "molecule": "CC(=O)NCCC(C)[N+](=O)[O-]", "product": "CC(=O)NC[CH]C(C)[N+](=O)[O-] + [H]", "bond_dissociation_enthalpy_kcal_per_mol": 100.8}
{"substituent": "methoxycarbonyl", "molecule": "COC(=O)CCC(C)[N+](=O)[O-]", "product": "COC(=O)C[CH]C(C)[N+](=O)[O-] + [H]", "bond_dissociation_enthalpy_kcal_per_mol": 100.8}
{"substituent": "cyano", "molecule": "CC(CCC#N)[N+](=O)[O-]", "product": "CC([CH]CC#N)[N+](=O)[O-] + [H]", "bond_dissociation_enthalpy_kcal_per_mol": 100.9}